## Calculated effects of one substituent (gas phase, 298.15 K, ±2 kJ/mol)

### Bond dissociation enthalpy

substituent: molecule; product; bond dissociation enthalpy (kJ/mol)
- 4-fluorophenyl: NCCC(CC=O)c1ccc(F)cc1; [CH2]CN + O=CC[CH]c1ccc(F)cc1; 326
- amino: NCCC(N)CC=O; [CH2]CN + N[CH]CC=O; 343
- dihydroxyboryl: NCCC(CC=O)B(O)O; [CH2]CN + O=CC[CH]B(O)O; 348
- acetamido: CC(=O)NC(CC=O)CCN; CC(=O)N[CH]CC=O + [CH2]CN; 350
- aminomethyl: NCCC(CN)CC=O; [CH2]CN + NC[CH]CC=O; 369
- H: NCCCCC=O; [CH2]CN + [CH2]CC=O; 374
- trifluoromethyl: NCCC(CC=O)C(F)(F)F; [CH2]CN + O=CC[CH]C(F)(F)F; 382

substituent: molecule; product; bond dissociation enthalpy (kJ/mol)
- H: CC(=O)NCc1ccccc1; CC(=O)NCc1cc[c]cc1 + [H]; 472
- methoxycarbonyl: COC(=O)C(NC(C)=O)c1ccccc1; COC(=O)C(NC(C)=O)c1cc[c]cc1 + [H]; 472
- carboxy: CC(=O)NC(C(=O)O)c1ccccc1; CC(=O)NC(C(=O)O)c1cc[c]cc1 + [H]; 472
- dimethylamino: CC(=O)NC(c1ccccc1)N(C)C; CC(=O)NC(c1cc[c]cc1)N(C)C + [H]; 472
- methylthio: CSC(NC(C)=O)c1ccccc1; CSC(NC(C)=O)c1cc[c]cc1 + [H]; 473
- methylsulfonyl: CC(=O)NC(c1ccccc1)S(C)(=O)=O; CC(=O)NC(c1cc[c]cc1)S(C)(=O)=O + [H]; 473
- nitro: CC(=O)NC(c1ccccc1)[N+](=O)[O-]; CC(=O)NC(c1cc[c]cc1)[N+](=O)[O-] + [H]; 473

### Proton affinity

substituent: molecule; product; proton affinity (kJ/mol)
- carboxy: CN(C)N(C(=O)O)C(=O)O; CN(C)N(C(=O)O)C(O)=[OH+]; 845
- chloromethyl: CN(C)N(CCl)C(=O)O; CN(C)N(CCl)C(O)=[OH+]; 871
- phenoxy: CN(C)N(Oc1ccccc1)C(=O)O; CN(C)N(Oc1ccccc1)C(O)=[OH+]; 875
- H: CN(C)NC(=O)O; CN(C)NC(O)=[OH+]; 880
- isopropenyl: C=C(C)N(C(=O)O)N(C)C; C=C(C)N(C(O)=[OH+])N(C)C; 911
- 4-methoxyphenyl: COc1ccc(N(C(=O)O)N(C)C)cc1; COc1ccc(N(C(O)=[OH+])N(C)C)cc1; 930